## Electron affinities of radicals (calculated, gas phase, 298.15 K, ±0.5 kcal/mol)

| radical | anion | electron affinity (kcal/mol) |
| --- | --- | --- |
| COC1[CH]C(=O)N(C)C1 | COC1[CH-]C(=O)N(C)C1 | 41.3 |
| N#C[CH]NS(=O)(=O)CCN | N#C[CH-]NS(=O)(=O)CCN | 50.9 |
| N#CC[N]S(=O)(=O)CCN | N#CC[N-]S(=O)(=O)CCN | 85.0 |
| N#CCNS(=O)(=O)[CH]CN | N#CCNS(=O)(=O)[CH-]CN | 55.8 |
| CC1C[C](S)C(=O)O1 | CC1C[C-](S)C(=O)O1 | 40.9 |
| CC1CC([S])C(=O)O1 | CC1CC([S-])C(=O)O1 | 62.1 |
| C=CC[N]CC(N)=O | C=CC[N-]CC(N)=O | 35.2 |
| C=CCN[CH]C(N)=O | C=CCN[CH-]C(N)=O | 27.1 |
| C=CCNCC([NH])=O | C=CCNCC([NH-])=O | 71.5 |
| [S]c1cnc(S)cn1 | [S-]c1cnc(S)cn1 | 67.0 |
| CN=C(C)c1ccc([NH])cc1 | CN=C(C)c1ccc([NH-])cc1 | 44.7 |
| [C]#CCCC(CC(C)C)SC | [C-]#CCCC(CC(C)C)SC | 73.1 |
| N#CCC(=O)[CH]C(=O)[SiH3] | N#CCC(=O)[CH-]C(=O)[SiH3] | 85.5 |
| CS[CH]C(=O)Nc1cccc(C)c1 | CS[CH-]C(=O)Nc1cccc(C)c1 | 48.0 |
| CSCC(=O)[N]c1cccc(C)c1 | CSCC(=O)[N-]c1cccc(C)c1 | 64.4 |